Distorted molecules, calculated positions (Å), displacements from the relaxed shape (Å), forces (kcal/mol/Å, ±0.2) and work on the way back, half of force times distance (kcal/mol). Atoms in the order of the SMILES, hydrogens last

N/C=C\[C@@H](O)C1CC1

19
positions, displacements, forces, work
N 2.927 -0.541 0.627 0.018 0.000 0.003 -38.5 8.2 20.8 0.3
C 1.798 -0.950 1.334 -0.018 -0.025 -0.046 50.8 -15.3 55.9 1.6
C 0.534 -0.721 1.055 -0.003 -0.022 0.013 -20.5 19.2 -30.6 0.4
C 0.177 0.005 -0.211 0.022 0.017 0.027 -23.6 -3.8 -27.6 0.7
O 0.774 -0.627 -1.383 -0.019 -0.008 -0.005 7.1 12.6 8.7 0.1
C -1.327 0.088 -0.468 0.006 0.027 -0.052 9.4 -39.4 52.2 1.9
C -2.087 1.215 0.222 -0.022 -0.018 0.049 54.7 1.7 -59.2 2.1
C -1.889 1.068 -1.343 0.018 -0.041 -0.025 -6.2 40.9 12.2 1.0
H 2.728 -0.439 -0.329 0.008 0.014 0.034 2.5 3.7 -32.5 0.5
H 3.759 -1.009 0.850 -0.008 0.010 0.023 21.7 -13.5 3.4 0.1
H 2.046 -1.395 2.334 -0.008 -0.007 0.005 -5.5 6.3 -25.5 0.1
H -0.235 -0.999 1.741 0.010 -0.020 0.008 -6.6 -2.9 5.9 0.0
H 0.566 1.035 -0.247 0.014 0.026 -0.002 2.6 -6.7 3.8 0.1
H 0.581 -1.560 -1.322 -0.007 -0.003 0.020 -2.0 -6.3 1.6 0.0
H -1.823 -0.891 -0.393 0.019 0.003 -0.010 6.0 8.6 -4.1 -0.1
H -3.029 1.051 0.609 0.012 -0.012 0.010 -38.5 -7.7 15.3 0.1
H -1.472 1.978 0.665 0.000 -0.002 -0.017 -1.0 2.1 5.0 0.0
H -1.221 1.759 -1.835 -0.015 -0.011 -0.029 2.4 3.0 3.4 0.1
H -2.767 0.890 -1.905 0.012 0.031 -0.005 -14.8 -10.8 -8.9 0.2

Sum of the work: 9.1 kcal/mol. Energy above the relaxed shape: 9.2 kcal/mol

CC(=O)OC/C=C\N

17
positions, displacements, forces, work
C -2.760 0.464 -0.326 0.044 0.027 -0.017 -29.0 -45.6 29.7 1.5
C -1.391 0.080 0.234 0.051 0.007 0.031 -105.7 -44.5 -140.1 5.0
O -0.919 0.630 1.107 -0.027 0.009 -0.025 82.0 68.0 131.9 2.4
O -0.885 -0.896 -0.508 0.031 0.037 -0.013 -0.4 -13.1 -0.1 0.2
C 0.409 -1.353 -0.125 -0.018 0.002 -0.011 28.1 8.2 30.2 0.4
C 1.502 -0.584 -0.801 0.004 -0.014 -0.019 29.6 44.0 34.2 0.6
C 2.237 0.430 -0.181 0.038 0.021 0.003 -56.6 -59.1 -10.3 1.7
N 2.068 0.845 1.119 0.034 -0.018 0.012 -52.3 -7.4 17.6 0.7
H -3.213 1.203 0.335 0.030 0.009 0.004 1.4 -1.8 -3.8 0.0
H -3.443 -0.461 -0.376 -0.008 -0.014 -0.033 24.2 30.3 5.3 0.4
H -2.725 0.816 -1.321 -0.013 -0.001 0.004 8.5 11.4 -23.5 0.1
H 0.451 -2.383 -0.428 -0.001 0.012 -0.003 -2.5 -9.3 -1.9 0.1
H 0.509 -1.306 1.013 0.004 -0.003 0.043 -2.8 -1.0 -34.9 0.8
H 1.766 -0.801 -1.816 0.004 0.031 -0.020 -0.8 -4.8 -6.6 0.0
H 3.018 0.896 -0.700 0.007 0.023 0.028 23.1 12.0 -17.3 0.0
H 1.052 0.807 1.458 -0.036 0.002 -0.002 47.5 0.2 -15.5 0.8
H 2.469 1.735 1.299 -0.001 -0.010 -0.002 5.9 12.5 5.0 0.1

Sum of the work: 14.9 kcal/mol. Energy above the relaxed shape: 14.7 kcal/mol